**Effects of one substituent (computed, gas phase, 298.15 K, from a machine-learned potential, ±0.5 kcal/mol)**

**Bond dissociation enthalpy**

| substituent | molecule | product | bond dissociation enthalpy (kcal/mol) |
| --- | --- | --- | --- |
| formyl | CC(CC=O)CCO | CC([CH]C=O)CCO + [H] | 89.3 |
| ethynyl | C#CCC(C)CCO | C#C[CH]C(C)CCO + [H] | 89.4 |
| amino | CC(CN)CCO | CC([CH]N)CCO + [H] | 93.1 |
| mercapto | CC(CS)CCO | CC([CH]S)CCO + [H] | 94.2 |
| benzyl | CC(CCO)CCc1ccccc1 | CC([CH]Cc1ccccc1)CCO + [H] | 97.1 |

**Proton affinity**

| substituent | molecule | product | proton affinity (kcal/mol) |
| --- | --- | --- | --- |
| hydroperoxy | N#Cc1cccnc1OO | N#Cc1ccc[nH+]c1OO | 207.1 |
| carboxy | N#Cc1cccnc1C(=O)O | N#Cc1ccc[nH+]c1C(=O)O | 208.9 |
| H | N#Cc1cccnc1 | N#Cc1ccc[nH+]c1 | 208.9 |
| azidocarbonyl | N#Cc1cccnc1C(=O)N=[N+]=[N-] | N#Cc1ccc[nH+]c1C(=O)N=[N+]=[N-] | 212.5 |
| methoxycarbonyl | COC(=O)c1ncccc1C#N | COC(=O)c1[nH+]cccc1C#N | 215.8 |

| substituent | molecule | product | proton affinity (kcal/mol) |
| --- | --- | --- | --- |
| methylsulfonyl | Cc1ccc(S(C)(=O)=O)nn1 | Cc1ccc(S(C)(=O)=O)[nH+]n1 | 215.1 |
| formyl | Cc1ccc(C=O)nn1 | Cc1ccc(C=O)[nH+]n1 | 216.1 |
| H | Cc1cccnn1 | Cc1ccc[nH+]n1 | 222.5 |
| cyclopropyl | Cc1ccc(C2CC2)nn1 | Cc1ccc(C2CC2)[nH+]n1 | 229.8 |
| dimethylamino | Cc1ccc(N(C)C)nn1 | Cc1ccc(N(C)C)[nH+]n1 | 236.5 |